# Conformers, calculated (isolated molecules, atoms numbered as in the SMILES, hydrogens last, from a machine-learned potential, ±0.1 kcal/mol)

## COc1ccc(/C=C(/C2CC2)[S@](C)=O)cc1

conformer	shape	relative energy (kcal/mol)
1	C1-O2-C3-C4 179°; C5-C6-C7-C8 141°; C7-C8-C9-C10 -39°; C7-C8-S12-C13 -148°	0.00
2	C1-O2-C3-C4 -180°; C5-C6-C7-C8 139°; C7-C8-C9-C10 -83°; C7-C8-S12-C13 -70°	0.26
3	C1-O2-C3-C4 -1°; C5-C6-C7-C8 134°; C7-C8-C9-C10 71°; C7-C8-S12-C13 -93°	0.31
4	C1-O2-C3-C4 180°; C5-C6-C7-C8 -37°; C7-C8-C9-C10 -15°; C7-C8-S12-C13 -67°	0.32
5	C1-O2-C3-C4 180°; C5-C6-C7-C8 31°; C7-C8-C9-C10 8°; C7-C8-S12-C13 -105°	0.89

## COc1ccc(/C=C(\C2CC2)[S@](C)=O)cc1

conformer	shape	relative energy (kcal/mol)
1	C1-O2-C3-C4 1°; C5-C6-C7-C8 -157°; C7-C8-C9-C10 124°; C7-C8-S12-C13 116°	0.00
2	C1-O2-C3-C4 1°; C5-C6-C7-C8 -155°; C7-C8-C9-C10 52°; C7-C8-S12-C13 117°	0.02
3	C1-O2-C3-C4 180°; C5-C6-C7-C8 -157°; C7-C8-C9-C10 123°; C7-C8-S12-C13 116°	0.16

## N#C[C@]1(N(CCOCN)C(=O)c2nnon2)C[C@H](C(=O)O)CCS1

conformer	shape	relative energy (kcal/mol)
1	C2-C3-N4-C5 -14°; C3-N4-C5-C6 -93°; N4-C5-C6-O7 65°; C5-C6-O7-C8 -170°; C6-O7-C8-N9 -70°; C2 on C3 axial; N4 on C3 equatorial; C19 on C18 axial	0.00
2	C2-C3-N4-C5 9°; C3-N4-C5-C6 78°; N4-C5-C6-O7 180°; C5-C6-O7-C8 178°; C6-O7-C8-N9 -179°; C2 on C3 axial; N4 on C3 equatorial; C19 on C18 axial	1.87
3	C2-C3-N4-C5 118°; C3-N4-C5-C6 -94°; N4-C5-C6-O7 -172°; C5-C6-O7-C8 73°; C6-O7-C8-N9 55°; C2 on C3 axial; N4 on C3 equatorial; C19 on C18 axial	2.53
4	C2-C3-N4-C5 127°; C3-N4-C5-C6 82°; N4-C5-C6-O7 176°; C5-C6-O7-C8 -180°; C6-O7-C8-N9 178°; C2 on C3 axial; N4 on C3 equatorial; C19 on C18 axial	3.12

## N#C[C@]1(N(CCOCN)C(=O)c2nnon2)C[C@@H](C(=O)O)CCS1

conformer	shape	relative energy (kcal/mol)
1	C2-C3-N4-C5 -94°; C3-N4-C5-C6 75°; N4-C5-C6-O7 60°; C5-C6-O7-C8 -156°; C6-O7-C8-N9 -63°; C2 on C3 axial; N4 on C3 equatorial; C19 on C18 equatorial	0.00
2	C2-C3-N4-C5 -31°; C3-N4-C5-C6 -111°; N4-C5-C6-O7 61°; C5-C6-O7-C8 -146°; C6-O7-C8-N9 73°; C2 on C3 axial; N4 on C3 equatorial; C19 on C18 equatorial	0.07
3	C2-C3-N4-C5 19°; C3-N4-C5-C6 81°; N4-C5-C6-O7 -65°; C5-C6-O7-C8 167°; C6-O7-C8-N9 178°	0.12
4	C2-C3-N4-C5 -143°; C3-N4-C5-C6 -78°; N4-C5-C6-O7 -178°; C5-C6-O7-C8 180°; C6-O7-C8-N9 179°; C2 on C3 axial; N4 on C3 equatorial; C19 on C18 equatorial	0.35
5	C2-C3-N4-C5 -95°; C3-N4-C5-C6 76°; N4-C5-C6-O7 57°; C5-C6-O7-C8 -156°; C6-O7-C8-N9 165°; C2 on C3 axial; N4 on C3 equatorial; C19 on C18 equatorial	2.57

## NC(=O)c1ccc(-c2ccncc2)s1

conformer	shape	relative energy (kcal/mol)
1	H15-N1-C2-O3 10°; N1-C2-C4-C5 -8°; C6-C7-C8-C9 -154°	0.00
2	H15-N1-C2-O3 -9°; N1-C2-C4-C5 -171°; C6-C7-C8-C9 -156°	0.13

## C=C[C@]1(N)CC[C@H]2CC[C@H](Cc3cccc(N(C)C)c3)[C@@H]2CC1

conformer	shape	relative energy (kcal/mol)
1	C1-C2-C3-N4 -118°; C2-C3-N4-H27 -51°; C9-C10-C11-C12 61°; C10-C11-C12-C13 71°; C15-C16-N17-C18 18°	0.00
2	C1-C2-C3-N4 117°; C2-C3-N4-H27 -51°; C9-C10-C11-C12 64°; C10-C11-C12-C13 -110°; C15-C16-N17-C18 18°	0.09
3	C1-C2-C3-N4 -4°; C2-C3-N4-H27 -180°; C9-C10-C11-C12 65°; C10-C11-C12-C13 -105°; C15-C16-N17-C18 20°	0.37
4	C1-C2-C3-N4 -5°; C2-C3-N4-H27 -60°; C9-C10-C11-C12 70°; C10-C11-C12-C13 -103°; C15-C16-N17-C18 18°	1.01